Distorted molecules, calculated positions (Å) and forces (eV/Å, ±0.009). Atoms in the order of the SMILES, hydrogens last

CC[C@H](Br)CC(F)(F)F:

Energy above the relaxed shape: 0.163 eV

atom,x (Å),y (Å),z (Å),Fx (eV/Å),Fy (eV/Å),Fz (eV/Å)
C1,1.370,-1.435,0.015,0.459,-2.231,-0.721
C2,0.488,-0.746,-1.014,0.010,-0.116,-0.075
C3,0.215,0.726,-0.748,0.034,0.016,0.021
Br4,1.875,1.755,-0.956,-0.010,-0.005,0.006
C5,-0.348,1.076,0.622,-0.021,-0.001,0.012
C6,-1.729,0.519,0.867,-0.015,0.020,-0.020
F7,-2.244,1.016,1.996,0.007,0.000,-0.003
F8,-1.737,-0.815,0.988,-0.004,-0.003,0.006
F9,-2.574,0.828,-0.126,0.019,-0.018,0.018
H10,2.318,-0.912,0.131,0.030,-0.090,-0.032
H11,0.884,-1.491,0.988,0.015,-0.095,-0.020
H12,1.608,-2.557,-0.333,-0.531,2.503,0.792
H13,0.937,-0.824,-2.004,-0.008,0.012,0.020
H14,-0.480,-1.250,-1.069,0.013,0.007,0.002
H15,-0.429,1.130,-1.524,-0.005,-0.002,-0.007
H16,-0.431,2.157,0.717,0.000,0.000,-0.001
H17,0.300,0.719,1.419,0.007,0.002,0.001

Bond to hydrogen, length, relaxed length, force on H away from its neighbour:
C1–H10 1.089 1.089 -0.021
C1–H11 1.089 1.089 -0.020
C1–H12 1.199 1.089 -2.678
C2–H13 1.090 1.090 -0.022
C2–H14 1.093 1.093 -0.015
C3–H15 1.086 1.086 0.007
C5–H16 1.088 1.088 0.000
C5–H17 1.087 1.087 0.004

C#CC[C@H](Cl)CC:

Energy above the relaxed shape: 0.353 eV

atom,x (Å),y (Å),z (Å),Fx (eV/Å),Fy (eV/Å),Fz (eV/Å)
C1,-0.261,2.701,1.420,1.867,7.828,-0.007
C2,-0.533,1.586,1.415,-2.031,-7.928,0.109
C3,-0.895,0.124,1.408,0.237,0.878,1.236
C4,-0.697,-0.462,0.053,0.138,-0.748,-0.944
Cl5,-1.357,-2.182,0.061,0.315,0.620,0.092
C6,0.753,-0.458,-0.396,0.805,-0.968,-0.168
C7,0.954,-0.967,-1.842,0.244,0.810,-0.289
H8,-0.016,3.765,1.424,-0.237,-1.118,0.000
H9,-1.935,-0.019,1.721,0.215,0.227,-0.032
H10,-0.266,-0.421,2.146,-0.321,0.385,-0.439
H11,-1.324,0.037,-0.686,0.041,0.053,0.053
H12,1.367,-1.109,0.283,-0.655,0.568,-0.381
H13,1.155,0.560,-0.298,-0.242,-0.210,-0.035
H14,2.044,-0.950,-2.104,-1.032,0.015,0.163
H15,0.397,-0.305,-2.556,0.566,-0.552,0.523
H16,0.577,-1.984,-1.975,0.090,0.140,0.120

Bond to hydrogen, length, relaxed length, force on H away from its neighbour:
C1–H8 1.092 1.061 -1.143
C3–H9 1.095 1.089 -0.243
C3–H10 1.112 1.091 -0.661
C4–H11 1.090 1.090 -0.035
C6–H12 1.123 1.092 -0.917
C6–H13 1.099 1.092 -0.286
C7–H14 1.121 1.089 -1.041
C7–H15 1.122 1.090 -0.940
C7–H16 1.093 1.089 -0.176

C=C[C@H](CC)OC/C=C/CF:

Energy above the relaxed shape: 0.382 eV

atom,x (Å),y (Å),z (Å),Fx (eV/Å),Fy (eV/Å),Fz (eV/Å)
C1,-0.375,1.359,2.886,-0.020,-2.139,-0.773
C2,-0.231,0.088,2.450,0.590,0.151,1.202
C3,-0.424,-0.352,1.031,0.913,-0.544,1.206
C4,-1.440,-1.432,0.978,-1.717,-0.761,-1.160
C5,-1.765,-1.863,-0.490,-0.766,-1.021,1.533
O6,0.779,-0.949,0.549,1.189,0.954,-0.684
C7,1.851,0.021,0.298,-1.448,-0.010,2.179
C8,1.692,0.801,-0.962,1.614,0.514,1.899
C9,0.818,0.574,-1.890,-1.364,-0.687,-1.959
C10,0.789,1.373,-3.154,-0.477,-0.314,-0.180
F11,-0.484,1.940,-3.317,0.276,-0.004,0.017
H12,-0.257,1.580,3.911,0.137,0.440,0.836
H13,-0.703,2.089,2.194,-0.171,0.842,-0.388
H14,0.102,-0.719,3.166,-0.434,0.921,-0.854
H15,-0.704,0.488,0.432,-0.262,0.629,-0.574
H16,-2.366,-1.089,1.462,0.200,0.088,-0.201
H17,-1.149,-2.310,1.549,0.423,0.025,0.072
H18,-0.897,-2.297,-0.957,0.288,0.021,-0.228
H19,-2.569,-2.649,-0.487,0.699,0.715,0.011
H20,-2.137,-1.026,-1.043,-0.101,0.490,-0.462
H21,1.877,0.719,1.224,0.117,-0.825,-1.521
H22,2.759,-0.565,0.322,0.257,-0.066,-0.152
H23,2.392,1.634,-1.034,-0.112,-0.060,-0.168
H24,0.139,-0.288,-1.815,0.247,0.531,-0.035
H25,1.525,2.175,-3.165,-0.050,0.039,0.157
H26,0.952,0.742,-4.037,-0.029,0.073,0.227

Bond to hydrogen, length, relaxed length, force on H away from its neighbour:
C1–H12 1.055 1.080 0.920
C1–H13 1.058 1.084 0.888
C2–H14 1.129 1.085 -1.328
C3–H15 1.069 1.096 0.884
C4–H16 1.100 1.091 -0.229
C4–H17 1.087 1.092 0.131
C5–H18 1.077 1.088 0.323
C5–H19 1.124 1.088 -1.000
C5–H20 1.070 1.091 0.657
C7–H21 1.160 1.095 -1.708
C7–H22 1.081 1.092 0.248
C8–H23 1.090 1.087 -0.107
C9–H24 1.100 1.082 -0.571
C10–H25 1.089 1.089 -0.007
C10–H26 1.097 1.091 -0.229

CO[C@H]1CC[C@@H](C(N)=O)C1:

Energy above the relaxed shape: 0.304 eV

atom,x (Å),y (Å),z (Å),Fx (eV/Å),Fy (eV/Å),Fz (eV/Å)
C1,1.845,-1.358,-1.418,0.055,-1.507,-0.732
O2,0.911,-1.118,-0.410,-0.837,-0.931,-0.096
C3,1.201,-0.045,0.430,-0.483,1.810,-0.837
C4,0.956,1.290,-0.324,0.353,0.215,0.249
C5,-0.562,1.398,-0.434,0.242,0.525,1.029
C6,-1.076,0.778,0.906,-0.986,0.395,-0.364
C7,-2.321,-0.067,0.650,3.054,-2.171,-1.297
N8,-2.039,-1.282,0.041,-0.284,1.310,0.872
O9,-3.432,0.241,0.906,-2.458,1.188,0.826
C10,0.136,0.058,1.496,-0.177,-1.590,1.113
H11,2.822,-1.519,-0.968,0.321,0.161,-0.078
H12,1.891,-0.571,-2.173,0.004,0.049,0.099
H13,1.570,-2.332,-1.932,0.150,1.249,0.630
H14,2.211,-0.114,0.807,0.385,-0.140,0.263
H15,1.380,2.100,0.264,-0.047,0.126,0.227
H16,1.426,1.367,-1.293,0.246,-0.204,-0.289
H17,-0.926,2.433,-0.535,0.196,-0.502,-0.216
H18,-0.847,0.799,-1.277,-0.548,-0.180,-0.398
H19,-1.483,1.544,1.573,0.500,0.075,-0.066
H20,-2.821,-1.822,-0.215,-0.630,-0.603,-0.333
H21,-1.130,-1.499,-0.281,0.749,-0.243,-0.271
H22,0.527,0.633,2.332,0.084,0.064,0.005
H23,-0.103,-0.962,1.900,0.109,0.901,-0.336

Bond to hydrogen, length, relaxed length, force on H away from its neighbour:
C1–H11 1.088 1.094 0.232
C1–H12 1.092 1.091 -0.033
C1–H13 1.135 1.087 -1.393
C3–H14 1.080 1.095 0.461
C4–H15 1.087 1.092 0.198
C4–H16 1.080 1.089 0.352
C5–H17 1.102 1.088 -0.517
C5–H18 1.073 1.089 0.559
C6–H19 1.094 1.087 -0.174
N8–H20 0.984 1.002 0.918
N8–H21 0.988 1.006 0.830
C10–H22 1.087 1.090 0.068
C10–H23 1.123 1.088 -0.963

C=C[C@H](O/C=C\CF)S(C)(=O)=O:

Energy above the relaxed shape: 8.857 eV

atom,x (Å),y (Å),z (Å),Fx (eV/Å),Fy (eV/Å),Fz (eV/Å)
C1,1.833,0.388,1.940,0.273,11.145,1.423
C2,1.044,1.515,1.405,0.100,-1.794,2.943
C3,-0.300,1.367,0.647,6.374,-7.198,1.930
O4,-0.143,-0.360,0.505,-5.362,3.272,-0.153
C5,-1.653,-0.718,0.154,3.334,10.932,3.662
C6,-1.737,-1.802,-0.341,-5.240,-13.685,-3.976
C7,-0.648,-3.024,-0.414,-4.453,4.032,3.025
F8,-0.511,-3.079,-1.680,0.770,-2.473,-5.386
S9,-0.196,1.897,-0.890,15.701,6.061,4.639
C10,1.269,0.935,-1.592,0.432,6.444,0.131
O11,0.569,3.252,-0.415,-3.695,-3.351,-2.850
O12,-1.288,1.710,-1.588,-9.968,-0.792,-6.490
H13,1.607,-0.534,2.024,-1.877,-6.224,-0.856
H14,2.558,0.648,2.836,-1.122,0.054,-2.311
H15,0.991,2.598,1.775,1.508,-1.782,-0.400
H16,-1.097,1.686,1.153,-3.235,0.884,2.073
H17,-2.395,0.165,0.134,1.456,-1.743,0.300
H18,-2.875,-2.252,-0.699,3.172,1.628,0.905
H19,0.104,-2.413,-0.108,3.183,0.233,2.148
H20,-1.014,-3.888,0.170,0.619,0.294,-0.725
H21,2.110,1.197,-0.895,-0.941,-0.945,-0.723
H22,0.898,0.023,-1.704,-0.772,-4.124,-0.427
H23,1.446,1.492,-2.569,-0.261,-0.867,1.118

Bond to hydrogen, length, relaxed length, force on H away from its neighbour:
C1–H13 0.953 1.080 6.391
C1–H14 1.182 1.079 -2.429
C2–H15 1.146 1.081 -1.883
C3–H16 0.996 1.097 3.923
C5–H17 1.154 1.080 -2.276
C6–H18 1.275 1.080 -3.660
C7–H19 1.016 1.087 3.143
C7–H20 1.105 1.088 -0.818
C10–H21 1.123 1.087 -1.374
C10–H22 0.991 1.085 4.133
C10–H23 1.138 1.088 -1.424

COc1ccc(-c2ccc[nH]2)cc1:

Energy above the relaxed shape: 0.692 eV

atom,x (Å),y (Å),z (Å),Fx (eV/Å),Fy (eV/Å),Fz (eV/Å)
C1,1.332,-3.487,-2.464,0.039,-0.045,-0.021
O2,1.997,-2.339,-1.974,-0.239,-0.337,-0.133
C3,1.253,-1.464,-1.246,2.194,1.325,0.145
C4,-0.099,-1.625,-0.960,0.236,0.272,0.101
C5,-0.760,-0.668,-0.195,0.000,0.018,0.014
C6,-0.103,0.463,0.285,0.265,-0.295,-0.261
C7,-0.821,1.462,1.073,0.108,0.059,0.040
C8,-2.149,1.830,1.078,-0.029,-0.027,-0.030
C9,-2.309,2.863,2.038,-0.023,0.016,0.011
C10,-1.077,3.098,2.594,0.022,0.006,0.012
N11,-0.182,2.252,1.997,0.009,-0.028,-0.004
C12,1.256,0.610,-0.024,2.176,-0.792,-1.109
C13,2.054,-0.325,-0.801,-11.038,-1.066,2.623
H14,0.512,-3.215,-3.131,-0.006,0.006,-0.009
H15,0.945,-4.098,-1.646,0.004,0.002,-0.008
H16,2.075,-4.051,-3.017,-0.004,-0.012,-0.002
H17,-0.645,-2.489,-1.308,0.081,0.016,-0.014
H18,-1.804,-0.815,0.045,-0.013,-0.002,0.005
H19,-2.911,1.422,0.435,0.004,0.005,0.003
H20,-3.219,3.383,2.283,0.003,-0.007,-0.002
H21,-0.765,3.787,3.359,-0.008,-0.002,-0.006
H22,0.779,2.147,2.263,-0.024,0.006,-0.014
H23,1.790,1.494,0.300,-0.138,0.145,0.123
H24,2.975,-0.221,-1.013,6.383,0.736,-1.463

Bond to hydrogen, length, relaxed length, force on H away from its neighbour:
C1–H14 1.091 1.091 0.012
C1–H15 1.092 1.092 -0.009
C1–H16 1.084 1.084 0.005
C4–H17 1.080 1.080 -0.049
C5–H18 1.081 1.081 0.014
C8–H19 1.077 1.077 -0.007
C9–H20 1.076 1.076 -0.006
C10–H21 1.076 1.076 -0.008
N11–H22 1.003 1.003 -0.027
C12–H23 1.082 1.082 0.087
C13–H24 0.951 1.080 6.590